Calculated reaction thermochemistry (isolated molecules, 298.15 K, ±3 kJ/mol)

reaction: heat of reaction (kJ/mol)
CC(CS)c1ccccc1 + chlorine (ClCl) = SCC(CCl)c1ccccc1 + hydrogen chloride (Cl): -119.0
CC(CS)c1ccccc1 + methane (C) = ethane (CC) + SCCc1ccccc1: 16.6
CC(CS)c1ccccc1 + nitric acid (O[N+](=O)[O-]) = CC(CS)c1cccc([N+](=O)[O-])c1 + water (O): -128.5
CC(CS)c1ccccc1 + chlorine (ClCl) = CC(CS)c1cccc(Cl)c1 + hydrogen chloride (Cl): -123.8